Electron affinities of radicals, calculated (gas phase, 298.15 K, from a machine-learned potential, ±3 kJ/mol)

| radical | anion | electron affinity (kJ/mol) |
| --- | --- | --- |
| COC(=O)[C](CN)NC(=O)c1ccccc1 | COC(=O)[C-](CN)NC(=O)c1ccccc1 | 171.9 |
| COC(=O)C(CN)[N]C(=O)c1ccccc1 | COC(=O)C(CN)[N-]C(=O)c1ccccc1 | 315.1 |
| COC(=O)[C](CO)NC(=O)c1ccccc1 | COC(=O)[C-](CO)NC(=O)c1ccccc1 | 193.6 |
| COC(=O)C(C[O])NC(=O)c1ccccc1 | COC(=O)C(C[O-])NC(=O)c1ccccc1 | 285.3 |
| COC(=O)C(CO)[N]C(=O)c1ccccc1 | COC(=O)C(CO)[N-]C(=O)c1ccccc1 | 342.8 |
| COC(=O)[C](Cl)NC(=O)c1ccccc1 | COC(=O)[C-](Cl)NC(=O)c1ccccc1 | 208.9 |
| COC(=O)C(Cl)[N]C(=O)c1ccccc1 | COC(=O)C(Cl)[N-]C(=O)c1ccccc1 | 359.9 |
| COC(=O)[C](NC(=O)c1ccccc1)C(=O)OC | COC(=O)[C-](NC(=O)c1ccccc1)C(=O)OC | 248.1 |
| COC(=O)C([N]C(=O)c1ccccc1)C(=O)OC | COC(=O)C([N-]C(=O)c1ccccc1)C(=O)OC | 332.4 |
| COC(=O)[C](NC(=O)c1ccccc1)C(F)(F)F | COC(=O)[C-](NC(=O)c1ccccc1)C(F)(F)F | 265.3 |
| COC(=O)C([N]C(=O)c1ccccc1)C(F)(F)F | COC(=O)C([N-]C(=O)c1ccccc1)C(F)(F)F | 354.6 |
| COC(=O)[C](NC(=O)c1ccccc1)C1CC1 | COC(=O)[C-](NC(=O)c1ccccc1)C1CC1 | 165.8 |
| COC(=O)C([N]C(=O)c1ccccc1)C1CC1 | COC(=O)C([N-]C(=O)c1ccccc1)C1CC1 | 303.3 |